Computed heats of reaction (gas phase, 298.15 K, machine-learned potential, ±0.7 kcal/mol):

reaction	type	reaction enthalpy (kcal/mol)
C#CCOC(=O)OCN(C)C + ClCl (chlorine) = C#CCOC(=O)OCN(C)CCl + Cl (hydrogen chloride)	chlorination of a saturated carbon	-30.2
C#CCOC(=O)OCN(C)C + O (water) = C#CCO (hydroxymethylacetylene) + CN(C)COC(=O)O	hydrolysis of the C(=O)-O bond	2.5
C#CCOC(=O)OCN(C)C + C (methane) = C#C (acetylene) + CCOC(=O)OCN(C)C	exchange of groups with methane	1.6
C#CCOC(=O)OCN(C)C + C (methane) = C#CC (propyne) + COC(=O)OCN(C)C	exchange of groups with methane	-0.1